## Electron affinities of radicals (computed, gas phase, 298.15 K, from a machine-learned potential, ±0.4 kcal/mol)

radical	anion	electron affinity (kcal/mol)
[NH]Nc1cn[nH]n1	[NH-]Nc1cn[nH]n1	13.7
N[N]c1cn[nH]n1	N[N-]c1cn[nH]n1	23.8
CC(C)CC[S]	CC(C)CC[S-]	47.5
[NH]N=CC(F)(F)F	[NH-]N=CC(F)(F)F	51.6
NNC1=N[N]N=C1	NNc1cn[n-]n1	63.9
[O]B(O)C=CCCl	[O-]B(O)C=CCCl	80.2